**Computed electron affinities of radicals (gas phase, 298.15 K, machine-learned potential, ±2 kJ/mol)**

radical: anion, electron affinity (kJ/mol)
[NH]c1cccc(NCF)c1: [NH-]c1cccc(NCF)c1, 167.0
Nc1cccc([N]CF)c1: Nc1cccc([N-]CF)c1, 197.0
C1=C(c2ccccc2)[N]N=C1C1CC1: c1ccc(-c2cc(C3CC3)n[n-]2)cc1, 268.4
C=C(C#N)COC=C[O]: C=C(C#N)COC=C[O-], 201.4